Computed bonds broken and formed (isolated molecules, 298.15 K, bond dissociation enthalpies in kJ/mol, from a machine-learned potential, ±2 kJ/mol)

C#CCCNC(C)=O + F -> CC(=O)NF + C#CCC; broken N-C in C#CCCNC(C)=O 408, F-H in F 570; formed N-F in CC(=O)NF 301, C-H in C#CCC 428; ΔH 978 - 729 = 249 kJ/mol

N#CCC(=O)C=CCS + O -> OC=CCS + N#CCC=O; broken C-C in N#CCC(=O)C=CCS 413, O-H in O 496; formed C-O in OC=CCS 462, C-H in N#CCC=O 380; ΔH 909 - 842 = 67 kJ/mol

CN=C(C)C(C)C + ClCl -> CCl + CN=C(C)C(C)Cl; broken C-C in CN=C(C)C(C)C 320, Cl-Cl in ClCl 242; formed C-Cl in CCl 350, C-Cl in CN=C(C)C(C)Cl 305; ΔH 562 - 655 = -93 kJ/mol